Calculated bonds broken and formed (isolated molecules, 298.15 K, bond dissociation enthalpies in kcal/mol, from a machine-learned potential, ±0.6 kcal/mol)

C#Cc1nc(N)cc(C(N)=O)n1 + C (methane) -> Cc1nc(N)cc(C(N)=O)n1 + C#C (acetylene); broken C-C in C#Cc1nc(N)cc(C(N)=O)n1 133.1, C-H in C (methane) 104.7; formed C-C in Cc1nc(N)cc(C(N)=O)n1 102.5, C-H in C#C (acetylene) 133.2; ΔH 237.8 - 235.7 = 2.1 kcal/mol